## Bond lengths and angles of Clc1cnc(Cc2ccccc2)nc1 (calculated, isolated molecules, atoms numbered as in the SMILES, hydrogens last)

bond: length (Å)
- Cl1-C2: 1.721
- C2:C3: 1.386
- C3:N4: 1.331
- N4:C5: 1.337
- C5-C6: 1.503
- C6-C7: 1.511
- C7:C8: 1.394
- C8:C9: 1.390
- C9:C10: 1.391
- C10:C11: 1.391
- C11:C12: 1.391
- C5:N13: 1.337
- N13:C14: 1.330
- C14:C2: 1.386
- C12:C7: 1.394

angle: value (degrees)
- Cl1-C2-C3: 121.3
- Cl1-C2-C14: 121.2
- C3-C2-C14: 117.6
- C2-C3-N4: 121.4
- C3-N4-C5: 116.9
- N4-C5-C6: 117.1
- N4-C5-N13: 125.8
- C6-C5-N13: 117.0
- C5-C6-C7: 110.0
- C6-C7-C8: 120.5
- C6-C7-C12: 120.4
- C8-C7-C12: 119.1
- C7-C8-C9: 120.5
- C8-C9-C10: 120.1